**Isomers (computed, gas phase, 298.15 K)**

C8H13BO2S (±0.2 kcal/mol)

| isomer | enthalpy above the lowest of these (kcal/mol) |
| --- | --- |
| C=C[C@H](S/C=C\C1CC1)B(O)O | 0.0 |
| C=C[C@H](S/C=C/C1CC1)B(O)O | 0.2 |

C10H19NOS (±0.2 kcal/mol)

| isomer | enthalpy above the lowest of these (kcal/mol) |
| --- | --- |
| CSCN(C)[C@H]1CCC[C@@H]1C(C)=O | 0.0 |
| CSCN(C)[C@H]1CCC[C@H]1C(C)=O | 1.2 |

C8H16FN2O3P (±0.2 kcal/mol)

| isomer | enthalpy above the lowest of these (kcal/mol) |
| --- | --- |
| CC(=O)N[C@H](F)[P@](C)[C@@]1(NO)CCCO1 | 0.0 |
| CC(=O)N[C@H](F)[P@@](C)[C@@]1(NO)CCCO1 | 2.2 |
| CC(=O)N[C@H](F)[P@](C)[C@]1(NO)CCCO1 | 2.5 |
| CC(=O)N[C@H](F)[P@@](C)[C@]1(NO)CCCO1 | 2.7 |

C9H10O3S (±0.6 kcal/mol)

| isomer | enthalpy above the lowest of these (kcal/mol) |
| --- | --- |
| O=C[C@H](CCC(=O)O)c1cccs1 | 0.0 |
| CC(=O)Oc1cccc(OCS)c1 | 10.2 |
| CC(=O)c1ccc(S(C)(=O)=O)cc1 | 11.1 |
| COC(=O)COc1cccc(S)c1 | 13.8 |
| CS(=O)(=O)c1cccc(CC=O)c1 | 18.5 |
| O=C(Cc1ccco1)SC[C@H]1CO1 | 47.7 |
| C[S@](=O)[C@H]1O[C@@H]1Oc1ccccc1 | 58.4 |
| CS(=O)(=O)CC=C=Cc1ccco1 | 62.1 |

C12H13NS (±0.2 kcal/mol)

| isomer | enthalpy above the lowest of these (kcal/mol) |
| --- | --- |
| CS/C=C/C=C/C=C/c1ccncc1 | 0.0 |
| CS/C=C/C=C/C=C\c1ccncc1 | 0.9 |
| CS/C=C/C=C\C=C\c1ccncc1 | 1.5 |
| CS/C=C/C=C\C=C/c1ccncc1 | 4.0 |

C11H6ClNO (±0.6 kcal/mol)

| isomer | enthalpy above the lowest of these (kcal/mol) |
| --- | --- |
| N#Cc1ccc(-c2ccc(Cl)o2)cc1 | 0.0 |
| C#Cc1c(Cl)c(O)cc2ccncc12 | 16.5 |

C6H10OS2 (±0.19 kcal/mol)

| isomer | enthalpy above the lowest of these (kcal/mol) |
| --- | --- |
| CSCC(=O)/C=C/CS | 0.0 |
| CSCC(=O)/C=C\CS | 0.9 |

C17H33N3O3 (±0.3 kcal/mol)

| isomer | enthalpy above the lowest of these (kcal/mol) |
| --- | --- |
| CC(C)(C)[C@H]1[C@H](C(=O)N[C@H]2CCCCCCO2)CNC[C@@H]1NO | 0.0 |
| CC(C)(C)[C@H]1[C@H](NO)CNC[C@H]1C(=O)N[C@@H]1CCCCCCO1 | 0.7 |
| CC(C)(C)[C@H]1[C@H](NO)CNC[C@H]1C(=O)N[C@H]1CCCCCCO1 | 4.3 |
| CC(C)(C)[C@H]1[C@H](C(=O)N[C@@H]2CCCCCCO2)CNC[C@@H]1NO | 5.1 |